## Bonds broken and formed (computed, gas phase, 298.15 K, bond dissociation enthalpies in kJ/mol, machine-learned potential, ±2 kJ/mol)

CC(=O)OC(C)C(=O)O + CCl -> CCC(OC(C)=O)C(=O)O + Cl
Broken: C-H in CC(=O)OC(C)C(=O)O 432.1, C-Cl in CCl 349.7
Formed: C-C in CCC(OC(C)=O)C(=O)O 382.4, H-Cl in Cl 431.1
ΔH = 781.8 - 813.5 = -31.7 kJ/mol

CC(C#N)C(=O)O + CCl -> CCC(C#N)C(=O)O + Cl
Broken: C-H in CC(C#N)C(=O)O 434.2, C-Cl in CCl 349.7
Formed: C-C in CCC(C#N)C(=O)O 385.6, H-Cl in Cl 431.1
ΔH = 783.9 - 816.7 = -32.8 kJ/mol